Computed isomers (isolated molecules, 298.15 K):

C12H16N2O3 (±0.03 eV):

isomer: enthalpy above the lowest of these (eV)
CCCC(=O)N(C)Cc1ccc([N+](=O)[O-])cc1: 2.913
CC(=O)NCN(C)C(=O)COc1ccccc1: 0.260
CC(=O)OCC(=O)N(C)Cc1ccc(N)cc1: 0.000

C9H17NS (±0.009 eV):

C1CCN[C@H]2SCC[C@@H]2CC1: 0.054
C1CCN[C@H]2SCC[C@H]2CC1: 0.000

C7H7NO4 (±0.01 eV):

CC#CCC(=O)O/N=C\C(=O)O: 0.069
CC#CCC(=O)O/N=C/C(=O)O: 0.000